Isomers (calculated, isolated molecules, 298.15 K, machine-learned potential, ±0.011 eV)

**C9H14O3**

isomer,relative enthalpy (eV)
C=C/C=C(\CCO)C(=O)CCO,0.000
C=C/C=C(/CCO)C(=O)CCO,0.155

**C13H16N2O2**

isomer,relative enthalpy (eV)
C=C[C@@H](N/C=C\C(N)=O)c1ccc(OC)cc1,0.000
C=C[C@@H](N/C=C/C(N)=O)c1ccc(OC)cc1,0.137

**C9H13F3O**

isomer,relative enthalpy (eV)
CC(=O)[C@@H]1CCCC[C@H]1C(F)(F)F,0.000
CC(=O)[C@@H]1CCCC[C@@H]1C(F)(F)F,0.094

**C16H24N4OS**

isomer,relative enthalpy (eV)
O=C(Nc1cnn[nH]1)[C@@H]1C[C@@H]2CCSC[C@H]2[C@@H]2CCCC[C@H]21,0.000
O=C(Nc1cnn[nH]1)[C@@H]1C[C@@H]2CCSC[C@@H]2[C@@H]2CCCC[C@H]21,0.094
O=C(Nc1cnn[nH]1)[C@@H]1C[C@@H]2CCSC[C@@H]2[C@@H]2CCCC[C@@H]21,0.389
O=C(Nc1cnn[nH]1)[C@@H]1C[C@H]2CCSC[C@@H]2[C@@H]2CCCC[C@@H]21,0.584

**C9H9NO2S2**

isomer,relative enthalpy (eV)
CS[C@@H]1C(=O)NC(=O)[C@H]1c1cccs1,0.000
CS[C@@H]1C(=O)NC(=O)[C@@H]1c1cccs1,0.091

**C11H19BBrNO2S2Si**

isomer,relative enthalpy (eV)
C[Si](C)(C)c1cc(Br)c(C[C@@H]2CN[C@H](B(O)O)S2)s1,0.000
C[Si](C)(C)c1cc(Br)c(C[C@@H]2CN[C@@H](B(O)O)S2)s1,0.014